## Conformers of CC(=O)COC(=O)CC1CCC1, computed (isolated molecules, atoms numbered as in the SMILES, hydrogens last, machine-learned potential, ±0.4 kJ/mol)

| conformer | shape | relative energy (kJ/mol) |
| --- | --- | --- |
| 1 | C1-C2-C4-O5 170°; C2-C4-O5-C6 -71°; C4-O5-C6-O7 -8°; O5-C6-C8-C9 -81°; C6-C8-C9-C10 -169° | 0.0 |
| 2 | C1-C2-C4-O5 -173°; C2-C4-O5-C6 72°; C4-O5-C6-O7 7°; O5-C6-C8-C9 176°; C6-C8-C9-C10 -70° | 1.5 |
| 3 | C1-C2-C4-O5 -172°; C2-C4-O5-C6 71°; C4-O5-C6-O7 7°; O5-C6-C8-C9 -174°; C6-C8-C9-C10 175° | 1.5 |
| 4 | C1-C2-C4-O5 9°; C2-C4-O5-C6 77°; C4-O5-C6-O7 -3°; O5-C6-C8-C9 145°; C6-C8-C9-C10 -175° | 3.3 |
| 5 | C1-C2-C4-O5 173°; C2-C4-O5-C6 -72°; C4-O5-C6-O7 -7°; O5-C6-C8-C9 -173°; C6-C8-C9-C10 72° | 3.9 |